# Heats of reaction (computed, gas phase, 298.15 K, machine-learned potential, ±3 kJ/mol)

reaction: heat of reaction (kJ/mol); ΔG (kJ/mol)
- N#CN1CC(CN)CC1=O + C ⇌ CC1CC(=O)N(C#N)C1 + CN: 22; 14
- N#CN1CC(CN)CC1=O + ClCl ⇌ N#CN1CC(C(N)Cl)CC1=O + Cl: -145; -143
- N#CN1CC(CN)CC1=O + ClCl ⇌ N#CN1CC(Cl)(CN)CC1=O + Cl: -128; -124
- N#CN1CC(CN)CC1=O + O ⇌ NCC1CC(=O)N(C(N)=O)C1: -156; -106
- N#CN1CC(F)CC1=O + ClCl ⇌ N#CN1CC(F)C(Cl)C1=O + Cl: -100; -98
- N#CN1CC(F)CC1=O + ClCl ⇌ N#CN1C(=O)CC(F)C1Cl + Cl: -120; -117
- N#CN1CC(F)CC1=O + O ⇌ NC(=O)N1CC(F)CC1=O: -162; -113
- N#CN1CC(S)CC1=O + ClCl ⇌ N#CN1CC(S)C(Cl)C1=O + Cl: -107; -104
- N#CN1CC(S)CC1=O + ClCl ⇌ N#CN1CC(S)(Cl)CC1=O + Cl: -113; -110
- N#CN1CC(S)CC1=O + O ⇌ NC(=O)N1CC(S)CC1=O: -160; -111
- N#CN1CC([N+](=O)[O-])CC1=O + ClCl ⇌ N#CN1CC([N+](=O)[O-])C(Cl)C1=O + Cl: -98; -95
- N#CN1CC([N+](=O)[O-])CC1=O + 3 [H][H] ⇌ N#CN1CC(N)CC1=O + 2 O: -453; -439
- N#CN1CC([N+](=O)[O-])CC1=O + ClCl ⇌ N#CN1C(=O)CC([N+](=O)[O-])C1Cl + Cl: -117; -114
- N#CN1CC([N+](=O)[O-])CC1=O + O ⇌ NC(=O)N1CC([N+](=O)[O-])CC1=O: -166; -117
- N#CN1CCCC1=O + O ⇌ NC(=O)N1CCCC1=O: -158; -109
- N#CN1CCCC1=O + ClCl ⇌ N#CN1C(=O)CCC1Cl + Cl: -125; -123
- N#CN1CCCC1=O + ClCl ⇌ N#CN1CCC(Cl)C1=O + Cl: -108; -105
- NC(=O)C1CC(=O)N(C(=O)O)C1 + ClCl ⇌ NC(=O)C1(Cl)CC(=O)N(C(=O)O)C1 + Cl: -123; -117
- NC(=O)C1CC(=O)N(C(=O)O)C1 + C ⇌ CC1CC(=O)N(C(=O)O)C1 + NC=O: 29; 20
- NC(=O)C1CC(=O)N(C(=O)O)C1 + O ⇌ N + O=C(O)C1CC(=O)N(C(=O)O)C1: 7; 9
- NC(=O)C1CC(=O)N(C(=O)O)C1 + CO ⇌ COC(=O)N1CC(C(N)=O)CC1=O + O: 6; 8